## Isomers (computed, gas phase, 298.15 K)

### C8H12O2 (±0.5 kcal/mol)

isomer	relative enthalpy (kcal/mol)
C=CCOC/C=C/[C@H]1CO1	53.2
C=CCO[C@H](C=C)[C@H]1CO1	52.6
C=CCOC/C=C/C(C)=O	22.4
C=CCOC(=O)CC(=C)C	3.1
C=CCC(=O)O[C@H](C)C=C	2.9
C=C[C@H](OC(C)=O)C(=C)C	0.0

### C13H15ClO2 (±0.3 kcal/mol)

isomer	relative enthalpy (kcal/mol)
C=C[C@H](CCl)O/C=C/c1ccc(OC)cc1	0.6
C=C[C@H](CCl)O/C=C\c1ccc(OC)cc1	0.0

### C8H10N2OS (±0.5 kcal/mol)

isomer	relative enthalpy (kcal/mol)
C[S@](=O)c1ccnc(C2CC2)n1	43.0
C=C[C@H](NC(C)=O)S/C=C/C#N	29.7
N=C(Cc1ccncc1)OCS	15.8
CC(=O)Nc1nc(C2CC2)cs1	10.7
CC(=O)NCC(=N)c1cccs1	4.1
CSc1ccncc1NC(C)=O	0.0